Computed vibrations (gas phase, harmonic)

C=C(C)C(=C)/C=C/C(C)(C)C, C11H18

Frequencies (harmonic, cm-1): 35, 59, 79, 124, 144, 231, 236, 245, 276, 294, 305, 330, 338, 356, 382, 429, 439, 472, 526, 554, 616, 692, 758, 785, 823, 872, 913, 917, 946, 950, 956, 961, 963, 995, 1007, 1028, 1051, 1060, 1069, 1185, 1225, 1244, 1307, 1316, 1333, 1388, 1396, 1401, 1418, 1427, 1431, 1451, 1486, 1490, 1491, 1494, 1508, 1509, 1510, 1525, 1638, 1679, 1702, 3024, 3025, 3030, 3037, 3100, 3100, 3102, 3106, 3107, 3110, 3110, 3120, 3131, 3153, 3160, 3164, 3242, 3250
Zero-point energy: 681 kJ/mol
Entropy at 298.15 K (vibrations below 60 cm^-1 counted as 60): 467.6 J/(mol K)
Rotational constants (GHz): 2.244, 0.502, 0.455

C[C@@](C/C=N/O)(CNO)[C@H]1[C@H](CO)C[C@H]2CNC[C@@]21F, C13H24FN3O3

Frequencies (harmonic, cm-1): 37, 52, 58, 69, 91, 105, 112, 142, 150, 180, 187, 213, 225, 230, 259, 264, 274, 279, 289, 306, 332, 339, 343, 355, 372, 385, 425, 463, 496, 507, 570, 599, 607, 626, 638, 690, 709, 779, 788, 814, 858, 869, 878, 902, 910, 914, 953, 958, 961, 979, 997, 1003, 1015, 1022, 1051, 1055, 1068, 1076, 1091, 1100, 1102, 1121, 1134, 1160, 1166, 1173, 1191, 1208, 1211, 1226, 1249, 1259, 1269, 1289, 1302, 1304, 1318, 1326, 1333, 1344, 1352, 1366, 1374, 1387, 1390, 1398, 1411, 1415, 1420, 1432, 1444, 1448, 1469, 1475, 1504, 1506, 1508, 1516, 1519, 1529, 1529, 1704, 2992, 3010, 3020, 3034, 3035, 3036, 3044, 3048, 3051, 3068, 3074, 3087, 3097, 3098, 3102, 3117, 3128, 3139, 3140, 3523, 3580, 3645, 3840, 3842
Zero-point energy: 1002 kJ/mol
Entropy at 298.15 K (vibrations below 60 cm^-1 counted as 60): 612.3 J/(mol K)
Rotational constants (GHz): 0.489, 0.228, 0.175

C[C@@](C/C=N\O)(CNO)[C@@H]1[C@@H](CO)C[C@H]2CNC[C@]21F, C13H24FN3O3

Frequencies (harmonic, cm-1): 44, 51, 58, 66, 92, 100, 120, 133, 145, 186, 200, 215, 231, 252, 262, 269, 277, 293, 306, 320, 330, 359, 370, 387, 406, 411, 429, 482, 502, 507, 530, 559, 603, 625, 654, 681, 695, 782, 807, 849, 859, 874, 887, 904, 913, 921, 929, 932, 952, 964, 984, 994, 1006, 1029, 1040, 1052, 1059, 1064, 1088, 1101, 1111, 1122, 1132, 1161, 1166, 1181, 1193, 1208, 1217, 1230, 1242, 1265, 1282, 1288, 1298, 1302, 1314, 1322, 1332, 1350, 1354, 1362, 1366, 1376, 1384, 1392, 1397, 1400, 1402, 1418, 1427, 1448, 1476, 1493, 1498, 1501, 1502, 1510, 1524, 1526, 1536, 1706, 2968, 2970, 3001, 3032, 3035, 3040, 3046, 3054, 3068, 3082, 3092, 3096, 3104, 3116, 3117, 3126, 3138, 3145, 3176, 3495, 3551, 3830, 3842, 3844
Zero-point energy: 1004 kJ/mol
Entropy at 298.15 K (vibrations below 60 cm^-1 counted as 60): 606.9 J/(mol K)
Rotational constants (GHz): 0.417, 0.277, 0.223

CC(=O)NCC(=O)B(O)O, C4H8BNO4

Frequencies (harmonic, cm-1): 43, 56, 78, 107, 152, 194, 240, 275, 350, 381, 437, 484, 511, 540, 622, 641, 666, 674, 775, 830, 878, 988, 1025, 1059, 1066, 1109, 1135, 1174, 1274, 1304, 1360, 1382, 1412, 1469, 1479, 1496, 1516, 1567, 1709, 1722, 3062, 3067, 3136, 3148, 3154, 3588, 3659, 3807
Zero-point energy: 364 kJ/mol
Entropy at 298.15 K (vibrations below 60 cm^-1 counted as 60): 430.1 J/(mol K)
Rotational constants (GHz): 2.162, 0.867, 0.700

O=C(O)[C@@H](CF)Oc1n[nH]c2c1[C@@H](OCCO)SCC2, C11H15FN2O5S

Frequencies (harmonic, cm-1): 32, 39, 48, 51, 69, 75, 92, 102, 117, 132, 167, 173, 195, 227, 246, 270, 316, 337, 354, 385, 398, 429, 434, 469, 486, 496, 504, 534, 552, 599, 649, 656, 674, 693, 731, 755, 771, 798, 839, 882, 892, 902, 907, 947, 979, 1007, 1023, 1038, 1083, 1086, 1124, 1130, 1145, 1154, 1173, 1184, 1195, 1201, 1228, 1240, 1283, 1288, 1292, 1306, 1319, 1325, 1352, 1368, 1383, 1389, 1405, 1411, 1428, 1439, 1459, 1470, 1478, 1496, 1499, 1503, 1544, 1559, 1656, 1838, 3003, 3020, 3032, 3045, 3062, 3068, 3078, 3080, 3085, 3114, 3128, 3141, 3693, 3768, 3772
Zero-point energy: 718 kJ/mol
Entropy at 298.15 K (vibrations below 60 cm^-1 counted as 60): 605.8 J/(mol K)
Rotational constants (GHz): 0.477, 0.238, 0.185